## Electron affinities of radicals, calculated (gas phase, 298.15 K, from a machine-learned potential, ±0.5 kcal/mol)

radical	anion	electron affinity (kcal/mol)
CCS[CH]C(=O)OC	CCS[CH-]C(=O)OC	41.0
O=C([CH]F)C=CCF	O=C(C=CCF)[CH-]F	50.0
CNC(=O)[CH]C(=O)O	CNC(=O)[CH-]C(=O)O	64.8
CCCOC(=O)[N]CF	CCCOC(=O)[N-]CF	70.8
FC(F)C1=C[N]C=N1	FC(F)c1c[n-]cn1	73.0
C[N]C(=O)CC(=O)O	C[N-]C(=O)CC(=O)O	84.5
CNC(=O)CC([O])=O	CNC(=O)CC(=O)[O-]	93.9